Conformers, computed (isolated molecules, atoms numbered as in the SMILES, hydrogens last, ±0.004 eV):

COC(CO)(CS)OC

conformer,shape,energy above the lowest (eV)
1,C1-O2-C3-C4 175°; O2-C3-C4-O5 177°; C3-C4-O5-H15 -47°; O2-C3-C6-S7 55°; C3-C6-S7-H18 81°,0.000
2,C1-O2-C3-C4 -179°; O2-C3-C4-O5 42°; C3-C4-O5-H15 -44°; O2-C3-C6-S7 170°; C3-C6-S7-H18 60°; hydrogen bond O5-H···O2 2.09 Å,0.013
3,C1-O2-C3-C4 -179°; O2-C3-C4-O5 43°; C3-C4-O5-H15 -44°; O2-C3-C6-S7 -82°; C3-C6-S7-H18 -54°; hydrogen bond O5-H···O2 2.09 Å,0.088
4,C1-O2-C3-C4 61°; O2-C3-C4-O5 -175°; C3-C4-O5-H15 -52°; O2-C3-C6-S7 176°; C3-C6-S7-H18 -45°,0.105
5,C1-O2-C3-C4 -64°; O2-C3-C4-O5 -51°; C3-C4-O5-H15 40°; O2-C3-C6-S7 -32°; C3-C6-S7-H18 -167°; hydrogen bond O5-H···O2 2.26 Å,0.117

COC(CO)(Cc1ccc([N+](=O)[O-])cc1)OC

conformer,shape,energy above the lowest (eV)
1,C1-O2-C3-C4 -177°; O2-C3-C4-O5 64°; C3-C4-O5-H23 -58°; O2-C3-C6-C7 -170°; C3-C6-C7-C8 96°,0.000
2,C1-O2-C3-C4 -180°; O2-C3-C4-O5 -43°; C3-C4-O5-H23 44°; O2-C3-C6-C7 -167°; C3-C6-C7-C8 104°; hydrogen bond O5-H···O2 2.10 Å,0.052
3,C1-O2-C3-C4 -50°; O2-C3-C4-O5 -58°; C3-C4-O5-H23 -173°; O2-C3-C6-C7 174°; C3-C6-C7-C8 -107°,0.094
4,C1-O2-C3-C4 63°; O2-C3-C4-O5 52°; C3-C4-O5-H23 -46°; O2-C3-C6-C7 53°; C3-C6-C7-C8 -66°,0.119
5,C1-O2-C3-C4 -172°; O2-C3-C4-O5 -52°; C3-C4-O5-H23 49°; O2-C3-C6-C7 64°; C3-C6-C7-C8 109°,0.151

COC(CO)(OC)OC

conformer,shape,energy above the lowest (eV)
1,C1-O2-C3-C4 54°; O2-C3-C4-O5 56°; C3-C4-O5-H15 28°; O2-C3-O6-C7 -55°; O2-C3-O8-C9 177°,0.000
2,C1-O2-C3-C4 174°; O2-C3-C4-O5 -67°; C3-C4-O5-H15 46°; O2-C3-O6-C7 172°; O2-C3-O8-C9 -60°,0.007
3,C1-O2-C3-C4 173°; O2-C3-C4-O5 164°; C3-C4-O5-H15 -33°; O2-C3-O6-C7 -51°; O2-C3-O8-C9 -179°; hydrogen bond O5-H···O6 2.18 Å,0.045
4,C1-O2-C3-C4 -179°; O2-C3-C4-O5 44°; C3-C4-O5-H15 -47°; O2-C3-O6-C7 53°; O2-C3-O8-C9 -64°; hydrogen bond O5-H···O2 2.17 Å,0.071

COC(CO)(OC)P(C)C

conformer,shape,energy above the lowest (eV)
1,C1-O2-C3-C4 56°; O2-C3-C4-O5 170°; C3-C4-O5-H16 52°; O2-C3-O6-C7 -65°; O2-C3-P8-C9 -76°,0.000
2,C1-O2-C3-C4 54°; O2-C3-C4-O5 -81°; C3-C4-O5-H16 -44°; O2-C3-O6-C7 -62°; O2-C3-P8-C9 28°; hydrogen bond O5-H···O6 2.07 Å,0.009
3,C1-O2-C3-C4 52°; O2-C3-C4-O5 -80°; C3-C4-O5-H16 -43°; O2-C3-O6-C7 -52°; O2-C3-P8-C9 -78°; hydrogen bond O5-H···O6 2.09 Å,0.011
4,C1-O2-C3-C4 -62°; O2-C3-C4-O5 -54°; C3-C4-O5-H16 41°; O2-C3-O6-C7 58°; O2-C3-P8-C9 155°,0.021
5,C1-O2-C3-C4 50°; O2-C3-C4-O5 57°; C3-C4-O5-H16 -177°; O2-C3-O6-C7 -49°; O2-C3-P8-C9 -154°,0.088